Electron affinities of radicals (calculated, gas phase, 298.15 K, from a machine-learned potential, ±2 kJ/mol)

radical,anion,electron affinity (kJ/mol)
CC(C)(C)[C]1CC(C=O)CCC1=O,CC(C)(C)[C-]1CC(C=O)CCC1=O,177.6
CC(C)(C)C1CC(C=O)C[CH]C1=O,CC(C)(C)C1CC(C=O)C[CH-]C1=O,185.7
CP(C)C([CH]C(N)=O)CC=O,CP(C)C([CH-]C(N)=O)CC=O,195.4
CC(C)(C)C1C[C](C=O)CCC1=O,CC(C)(C)C1C[C-](C=O)CCC1=O,198.1
CS(=O)(=O)[CH]NC(=O)OCC=O,CS(=O)(=O)[CH-]NC(=O)OCC=O,214.9
CP(C)C([CH]C=O)CC(N)=O,CP(C)C([CH-]C=O)CC(N)=O,256.0
CS(=O)(=O)CNC(=O)O[CH]C=O,CS(=O)(=O)CNC(=O)O[CH-]C=O,257.9
[CH2]S(=O)(=O)CNC(=O)OCC=O,[CH2-]S(=O)(=O)CNC(=O)OCC=O,258.5
CP(C)C(CC=O)CC([NH])=O,CP(C)C(CC=O)CC([NH-])=O,318.2
CS(=O)(=O)C[N]C(=O)OCC=O,CS(=O)(=O)C[N-]C(=O)OCC=O,377.3